Electron affinities of radicals, calculated (isolated molecules, 298.15 K, machine-learned potential, ±0.6 kcal/mol)

radical,anion,electron affinity (kcal/mol)
[NH]S(=O)(=O)CS(=O)(=O)c1ccncc1C(=O)O,[NH-]S(=O)(=O)CS(=O)(=O)c1ccncc1C(=O)O,92.6
NS(=O)(=O)[CH]S(=O)(=O)c1ccncc1C(=O)O,NS(=O)(=O)[CH-]S(=O)(=O)c1ccncc1C(=O)O,90.2
NS(=O)(=O)CS(=O)(=O)c1ccncc1C([O])=O,NS(=O)(=O)CS(=O)(=O)c1ccncc1C(=O)[O-],106.5